## Bonds broken and formed, computed (isolated molecules, 298.15 K, bond dissociation enthalpies in kJ/mol, machine-learned potential, ±2 kJ/mol)

CSCC(C)(C)OC(C)=O + ammonia (N) -> CC(=O)OC(C)(C)N + dimethyl sulfide (CSC): ΔH 6.7 kJ/mol
  broken: C-C in CSCC(C)(C)OC(C)=O 336.5, N-H in ammonia (N) 448.6
  formed: C-N in CC(=O)OC(C)(C)N 387.3, C-H in dimethyl sulfide (CSC) 391.1